Vibrations, computed (gas phase, harmonic)

**COC(CF)(CCF)OC, C6H12F2O2**

Harmonic vibrations (cm^-1): 77, 97, 104, 123, 135, 162, 176, 202, 240, 289, 323, 351, 370, 410, 447, 610, 640, 782, 812, 954, 992, 1002, 1060, 1082, 1107, 1115, 1142, 1184, 1187, 1200, 1212, 1228, 1241, 1292, 1312, 1343, 1357, 1420, 1441, 1470, 1479, 1489, 1507, 1512, 1514, 1523, 1530, 1532, 3033, 3034, 3062, 3082, 3090, 3105, 3107, 3117, 3142, 3149, 3151, 3153
Zero-point energy: 5.021 eV
Entropy at 298.15 K (vibrations below 60 cm^-1 counted as 60): 442.3 J/(mol K)
Rotational constants (GHz): 1.520, 0.987, 0.774

**O=S(=O)(N[C@H]1CN[C@H](C(F)(F)F)S1)c1ccccc1, C10H11F3N2O2S2**

Harmonic vibrations (cm^-1): 25, 27, 37, 58, 79, 87, 151, 163, 167, 192, 260, 262, 310, 318, 333, 348, 403, 408, 414, 464, 489, 527, 533, 557, 570, 594, 612, 622, 676, 703, 704, 737, 765, 773, 801, 840, 866, 868, 891, 932, 951, 979, 999, 1015, 1017, 1046, 1058, 1099, 1106, 1121, 1153, 1170, 1178, 1196, 1198, 1208, 1209, 1228, 1292, 1315, 1325, 1345, 1349, 1363, 1369, 1413, 1432, 1481, 1505, 1508, 1516, 1631, 1637, 3055, 3095, 3117, 3160, 3189, 3197, 3204, 3211, 3216, 3550, 3560
Zero-point energy: 5.922 eV
Entropy at 298.15 K (vibrations below 60 cm^-1 counted as 60): 556.4 J/(mol K)
Rotational constants (GHz): 0.669, 0.160, 0.147

**CC(=O)O[C@H]1O[C@H]1C1CC1, C7H10O3**

Harmonic vibrations (cm^-1): 40, 61, 78, 93, 114, 191, 258, 290, 379, 454, 517, 583, 614, 660, 770, 819, 838, 843, 918, 924, 949, 986, 1016, 1056, 1072, 1077, 1086, 1133, 1134, 1167, 1204, 1224, 1225, 1259, 1308, 1332, 1403, 1424, 1476, 1481, 1487, 1507, 1540, 1822, 3067, 3120, 3143, 3147, 3152, 3184, 3191, 3206, 3234, 3248
Zero-point energy: 4.433 eV
Entropy at 298.15 K (vibrations below 60 cm^-1 counted as 60): 424.3 J/(mol K)
Rotational constants (GHz): 3.171, 0.689, 0.612

**CC(=O)O[C@H]1O[C@@H]1C1CC1, C7H10O3**

Harmonic vibrations (cm^-1): 46, 65, 74, 89, 127, 188, 231, 298, 390, 436, 544, 590, 604, 682, 779, 793, 831, 857, 903, 922, 986, 1012, 1039, 1060, 1072, 1087, 1097, 1111, 1133, 1147, 1177, 1208, 1226, 1260, 1293, 1359, 1408, 1415, 1466, 1481, 1488, 1514, 1519, 1822, 3067, 3138, 3145, 3151, 3153, 3170, 3185, 3197, 3240, 3252
Zero-point energy: 4.434 eV
Entropy at 298.15 K (vibrations below 60 cm^-1 counted as 60): 423.4 J/(mol K)
Rotational constants (GHz): 4.541, 0.611, 0.582